# Calculated molecules in contact (isolated molecules, best geometry found, against the relaxed molecules far apart, ±0.4 kJ/mol)

pair: energy gained on contact (kJ/mol), closest contact
- C with C: 2, H···H 2.96 Å
- OC[C@@H](S)CS with FC(F)F: 8, O···H 2.40 Å
- NC(N)=O with CC(C)C: 12, H···H 2.29 Å
- FCC#C[SiH3] with CC#N: 19, F···H 2.55 Å
- C=C(C)CO[SiH3] with COC=O: 19, H···O 2.50 Å
- Fc1cnco1 with CNC: 20, H···N 2.26 Å
- C=C[C@@H](O)OC with Clc1ccccc1: 21, H···C 2.52 Å
- CN=C(C)C with CC=O: 23, H···O 2.65 Å
- CC#CCOC with C1CCOC1: 23, H···O 2.37 Å
- C#CC/C=N/C with ClC(Cl)Cl: 26, N···H 2.15 Å
- CCC(=O)Cl with CC(C)=O: 26, H···O 2.53 Å
- FCCCl with O=c1cccc[nH]1: 34, Cl···H 2.41 Å